Electron affinities of radicals (calculated, isolated molecules, 298.15 K, ±0.5 kcal/mol)

radical: anion | electron affinity (kcal/mol)
c1ccc2c(c1)[N]CS2: c1ccc2c(c1)[N-]CS2 | 36.9